Bond lengths and angles, computed (isolated molecules, atoms numbered as in the SMILES, hydrogens last)

C=C(C)CC(=N)OCC(C)=O

| bond | length (Å) |
| --- | --- |
| C1=C2 | 1.334 |
| C2-C3 | 1.500 |
| C2-C4 | 1.501 |
| C4-C5 | 1.507 |
| C5=N6 | 1.267 |
| C5-O7 | 1.351 |
| O7-C8 | 1.412 |
| C8-C9 | 1.521 |
| C9-C10 | 1.503 |
| C9=O11 | 1.207 |

| angle | value (degrees) |
| --- | --- |
| C1-C2-C3 | 122.7 |
| C1-C2-C4 | 121.3 |
| C3-C2-C4 | 116.0 |
| C2-C4-C5 | 112.9 |
| C4-C5-N6 | 128.6 |
| C4-C5-O7 | 110.5 |
| N6-C5-O7 | 120.9 |
| C5-O7-C8 | 114.3 |
| O7-C8-C9 | 112.1 |
| C8-C9-C10 | 115.0 |
| C8-C9-O11 | 121.6 |
| C10-C9-O11 | 123.4 |

Cc1ccc(C(=O)O[C@@H]2CCC[C@@]3(B(O)O)CCSCC[C@H]3C2)s1

| bond | length (Å) |
| --- | --- |
| C1-C2 | 1.495 |
| C2:C3 | 1.371 |
| C3:C4 | 1.416 |
| C4:C5 | 1.369 |
| C5-C6 | 1.467 |
| C6=O7 | 1.209 |
| C6-O8 | 1.342 |
| O8-C9 | 1.450 |
| C9-C10 | 1.511 |
| C10-C11 | 1.524 |
| C11-C12 | 1.532 |
| C12-C13 | 1.555 |
| C13-B14 | 1.593 |
| B14-O15 | 1.370 |
| B14-O16 | 1.363 |
| C13-C17 | 1.539 |
| C17-C18 | 1.532 |
| C18-S19 | 1.801 |
| S19-C20 | 1.801 |
| C20-C21 | 1.527 |
| C21-C22 | 1.543 |
| C22-C23 | 1.542 |
| C5:S24 | 1.720 |
| S24:C2 | 1.717 |
| C23-C9 | 1.524 |
| C22-C13 | 1.565 |

| angle | value (degrees) |
| --- | --- |
| C1-C2-C3 | 127.8 |
| C1-C2-S24 | 121.2 |
| C3-C2-S24 | 111.1 |
| C2-C3-C4 | 113.0 |
| C3-C4-C5 | 112.4 |
| C4-C5-C6 | 125.5 |
| C4-C5-S24 | 111.5 |
| C6-C5-S24 | 123.1 |
| C5-C6-O7 | 123.9 |
| C5-C6-O8 | 111.5 |
| O7-C6-O8 | 124.6 |
| C6-O8-C9 | 116.1 |
| O8-C9-C10 | 105.3 |
| O8-C9-C23 | 108.3 |